## Computed bonds broken and formed (isolated molecules, 298.15 K, bond dissociation enthalpies in kJ/mol, machine-learned potential, ±2 kJ/mol)

N#Cc1nc(C(=O)O)c[nH]1 + S → N#Cc1nc(S)c[nH]1 + O=CO; broken C-C in N#Cc1nc(C(=O)O)c[nH]1 466.0, S-H in S 380.5; formed C-S in N#Cc1nc(S)c[nH]1 386.0, C-H in O=CO 411.6; ΔH 846.5 - 797.6 = 48.9 kJ/mol

C#CCC(=O)CC(=O)OC + F → C#CCF + COC(=O)CC=O; broken C-C in C#CCC(=O)CC(=O)OC 306.9, F-H in F 570.3; formed C-F in C#CCF 407.9, C-H in COC(=O)CC=O 376.0; ΔH 877.2 - 783.9 = 93.3 kJ/mol

CC(O)C(O)c1ccc(C#N)cc1 + S → N#Cc1ccc(C(O)S)cc1 + CCO; broken C-C in CC(O)C(O)c1ccc(C#N)cc1 301.7, S-H in S 380.5; formed C-S in N#Cc1ccc(C(O)S)cc1 245.0, C-H in CCO 396.2; ΔH 682.2 - 641.2 = 41.0 kJ/mol